# Calculated enthalpies of isomers (isolated molecules, 298.15 K)

## C11H18N2O2S2 (±1.1 kJ/mol)

isomer,relative enthalpy (kJ/mol)
C#C[C@@H](O)CN[C@@]12CCCC[C@@]1(NO)SCS2,0.0
C#C[C@@H](O)CN[C@]12CCCC[C@@]1(NO)SCS2,6.5
C#C[C@@H](O)CN[C@@]12CCCC[C@]1(NO)SCS2,6.6
C#C[C@@H](O)CN[C@]12CCCC[C@]1(NO)SCS2,14.9

## C9H13N5OS (±1.1 kJ/mol)

isomer,relative enthalpy (kJ/mol)
CSc1cnc2c(n1)[C@@H](C(N)=O)[C@H](NN)C2,0.0
CSc1cnc2c(n1)[C@@H](C(N)=O)[C@@H](NN)C2,3.8

## C16H15Cl (±1.1 kJ/mol)

isomer,relative enthalpy (kJ/mol)
Clc1ccc(C/C=C/Cc2ccccc2)cc1,0.0
Clc1ccc(C/C=C\Cc2ccccc2)cc1,4.7

## C13H24F3NOS (±1.2 kJ/mol)

isomer,relative enthalpy (kJ/mol)
CN[C@@]1(C(F)(F)F)CC[C@@](OC)(C(C)(C)C)CSC1,0.0
CN[C@@]1(C(F)(F)F)CC[C@](OC)(C(C)(C)C)CSC1,19.2

## C11H11Cl (±0.9 kJ/mol)

isomer,relative enthalpy (kJ/mol)
Cl/C(=C/c1ccccc1)C1CC1,0.0
Cl/C(=C\c1ccccc1)C1CC1,0.2

## C15H27N3Si (±3 kJ/mol)

isomer,relative enthalpy (kJ/mol)
CCc1c([Si](C)(C)C)ncc2c1C[C@@H](N(C)C)CN2,0.0
C[C@@H]1C[C@H](C[Si](C)(C)C)[C@H]1CCCc1ccnnn1,180.6